**Reaction enthalpies from bond strengths (calculated, isolated molecules, 298.15 K, bond dissociation enthalpies in kcal/mol, ±0.6 kcal/mol)**

C=COC(C#CC)C=Cc1ccc(Cl)cc1 + Br (hydrogen bromide) -> CC#CBr + C=COCC=Cc1ccc(Cl)cc1; broken C-C in C=COC(C#CC)C=Cc1ccc(Cl)cc1 100.6, Br-H in Br (hydrogen bromide) 87.2; formed C-Br in CC#CBr 95.5, C-H in C=COCC=Cc1ccc(Cl)cc1 78.2; ΔH 187.8 - 173.7 = 14.1 kcal/mol

C=CCC1CC(=O)OC1=O + CCl (chloromethane) -> C=CCC (1-butene) + O=C1CC(Cl)C(=O)O1; broken C-C in C=CCC1CC(=O)OC1=O 70.1, C-Cl in CCl (chloromethane) 83.6; formed C-C in C=CCC (1-butene) 75.0, C-Cl in O=C1CC(Cl)C(=O)O1 72.7; ΔH 153.7 - 147.7 = 6.0 kcal/mol

COC(=O)N1CCN(N(C)C)CC1 + [H][H] (hydrogen) -> COC=O (methyl formate) + CN(C)N1CCNCC1; broken C-N in COC(=O)N1CCN(N(C)C)CC1 97.9, H-H in [H][H] (hydrogen) 104.1; formed C-H in COC=O (methyl formate) 99.4, N-H in CN(C)N1CCNCC1 95.5; ΔH 202.0 - 194.9 = 7.1 kcal/mol

O=C(O)c1cc(=O)c2ccccc2o1 + C (methane) -> CC(=O)c1cc(=O)c2ccccc2o1 + O (water); broken C-O in O=C(O)c1cc(=O)c2ccccc2o1 109.4, C-H in C (methane) 104.7; formed C-C in CC(=O)c1cc(=O)c2ccccc2o1 88.0, O-H in O (water) 118.6; ΔH 214.1 - 206.6 = 7.5 kcal/mol